Relaxed molecules, computed positions (Å). Atoms in the order of the SMILES, hydrogens last

C=C[C@@H](S/C=C\S)[S@](C)=O:

Double bonds: C1=C2, C5=C6, S8=O10

Angles: C1–C2–C3 123°, C2–C3–S4 110°, C2–C3–S8 110°, S4–C3–S8 113°, C3–S4–C5 101°, S4–C5–C6 122°, C5–C6–S7 129°, C3–S8–C9 98°, C3–S8–O10 107°, C9–S8–O10 106°

C3 [C@@H]: H14, S4, S8 clockwise seen from C2
C5=C6 Z: S4 and S7 on the same side

| atom | x (Å) | y (Å) | z (Å) |
| --- | --- | --- | --- |
| C1 | 2.214 | -1.026 | 1.803 |
| C2 | 1.472 | -0.985 | 0.698 |
| C3 | 0.257 | -0.129 | 0.562 |
| S4 | 0.104 | 0.474 | -1.134 |
| C5 | -0.939 | 1.868 | -0.906 |
| C6 | -0.684 | 3.057 | -1.469 |
| S7 | 0.691 | 3.539 | -2.427 |
| S8 | -1.231 | -1.058 | 1.152 |
| C9 | -1.159 | -2.417 | -0.016 |
| O10 | -2.423 | -0.264 | 0.777 |
| H11 | 1.983 | -0.406 | 2.659 |
| H12 | 3.072 | -1.677 | 1.875 |
| H13 | 1.720 | -1.613 | -0.150 |
| H14 | 0.298 | 0.725 | 1.238 |
| H15 | -1.843 | 1.698 | -0.340 |
| H16 | -1.406 | 3.853 | -1.346 |
| H17 | 1.373 | 2.394 | -2.283 |
| H18 | -0.273 | -3.021 | 0.170 |
| H19 | -2.057 | -3.002 | 0.165 |
| H20 | -1.168 | -2.009 | -1.025 |

CC(=O)N/C=C\[C@@H](O)CCl:

Double bonds: C2=O3, C5=C6

Angles: C1–C2–O3 123°, C1–C2–N4 115°, O3–C2–N4 123°, C2–N4–C5 122°, N4–C5–C6 126°, C5–C6–C7 128°, C6–C7–O8 111°, C6–C7–C9 109°, O8–C7–C9 110°, C7–C9–Cl10 110°

C7 [C@@H]: H17, O8, C9 clockwise seen from C6
C5=C6 Z: N4 and C7 on the same side

| atom | x (Å) | y (Å) | z (Å) |
| --- | --- | --- | --- |
| C1 | 0.071 | -3.256 | 0.901 |
| C2 | 0.737 | -1.974 | 1.332 |
| O3 | 1.459 | -1.906 | 2.305 |
| N4 | 0.480 | -0.894 | 0.525 |
| C5 | 1.079 | 0.337 | 0.741 |
| C6 | 0.886 | 1.450 | 0.022 |
| C7 | -0.050 | 1.651 | -1.129 |
| O8 | -0.454 | 0.402 | -1.670 |
| C9 | -1.258 | 2.438 | -0.648 |
| Cl10 | -2.388 | 2.732 | -2.007 |
| H11 | -0.279 | -3.781 | 1.785 |
| H12 | 0.815 | -3.882 | 0.410 |
| H13 | -0.756 | -3.091 | 0.215 |
| H14 | -0.110 | -0.988 | -0.285 |
| H15 | 1.763 | 0.330 | 1.577 |
| H16 | 1.443 | 2.326 | 0.323 |
| H17 | 0.453 | 2.237 | -1.906 |
| H18 | -1.122 | 0.586 | -2.339 |
| H19 | -1.803 | 1.878 | 0.107 |
| H20 | -0.965 | 3.408 | -0.260 |